**Calculated conformers (isolated molecules, atoms numbered as in the SMILES, hydrogens last, ±0.4 kJ/mol)**

**CC(C)[C@H](c1ccccc1)c1ccc(C#N)cc1**

conformer,shape,ΔE (kJ/mol)
1,C1-C2-C4-C5 -58°; C2-C4-C5-C6 145°; C2-C4-C11-C12 -111°,0.0
2,C1-C2-C4-C5 -56°; C2-C4-C5-C6 -59°; C2-C4-C11-C12 -138°,0.3
3,C1-C2-C4-C5 57°; C2-C4-C5-C6 -85°; C2-C4-C11-C12 177°,5.6
4,C1-C2-C4-C5 -163°; C2-C4-C5-C6 180°; C2-C4-C11-C12 85°,6.1

**CC(=O)/C=C/C=C\C=C/c1ccc(C#N)cc1**

conformer,shape,ΔE (kJ/mol)
1,C1-C2-C4-C5 180°; C4-C5-C6-C7 178°; C6-C7-C8-C9 175°; C8-C9-C10-C11 -40°,0.0
2,C1-C2-C4-C5 0°; C4-C5-C6-C7 -179°; C6-C7-C8-C9 -173°; C8-C9-C10-C11 -143°,0.2
3,C1-C2-C4-C5 -172°; C4-C5-C6-C7 -160°; C6-C7-C8-C9 46°; C8-C9-C10-C11 -130°,6.1
4,C1-C2-C4-C5 3°; C4-C5-C6-C7 173°; C6-C7-C8-C9 -48°; C8-C9-C10-C11 -29°,7.4

**CC(=O)/C=C/C=C\C=C\c1ccc(C#N)cc1**

conformer,shape,ΔE (kJ/mol)
1,C1-C2-C4-C5 -179°; C4-C5-C6-C7 -180°; C6-C7-C8-C9 180°; C8-C9-C10-C11 175°,0.0
2,C1-C2-C4-C5 0°; C4-C5-C6-C7 180°; C6-C7-C8-C9 -179°; C8-C9-C10-C11 -172°,1.0
3,C1-C2-C4-C5 3°; C4-C5-C6-C7 -38°; C6-C7-C8-C9 175°; C8-C9-C10-C11 -173°,13.1
4,C1-C2-C4-C5 0°; C4-C5-C6-C7 174°; C6-C7-C8-C9 -40°; C8-C9-C10-C11 -13°,13.9
5,C1-C2-C4-C5 177°; C4-C5-C6-C7 -171°; C6-C7-C8-C9 36°; C8-C9-C10-C11 165°,15.0

**N#C[C@](N)(CO)CCF**

conformer,shape,ΔE (kJ/mol)
1,C2-C3-N4-H10 -44°; C2-C3-C5-O6 180°; C3-C5-O6-H14 -48°; C2-C3-C7-C8 -53°; C3-C7-C8-F9 -65°; hydrogen bond O6-H···N4 2.27 Å,0.0
2,C2-C3-N4-H10 -60°; C2-C3-C5-O6 65°; C3-C5-O6-H14 174°; C2-C3-C7-C8 -50°; C3-C7-C8-F9 -62°,9.8
3,C2-C3-N4-H10 63°; C2-C3-C5-O6 178°; C3-C5-O6-H14 -47°; C2-C3-C7-C8 -84°; C3-C7-C8-F9 52°; hydrogen bond O6-H···N4 2.29 Å,9.9
4,C2-C3-N4-H10 -145°; C2-C3-C5-O6 164°; C3-C5-O6-H14 79°; C2-C3-C7-C8 -176°; C3-C7-C8-F9 -77°; hydrogen bond N4-H···O6 2.23 Å,10.6
5,C2-C3-N4-H10 -70°; C2-C3-C5-O6 61°; C3-C5-O6-H14 179°; C2-C3-C7-C8 176°; C3-C7-C8-F9 -78°,11.1

**COC(=O)c1cccc(C(=O)CS)c1**

conformer,shape,ΔE (kJ/mol)
1,C1-O2-C3-O4 0°; O2-C3-C5-C6 -1°; C8-C9-C10-O11 3°; C9-C10-C12-S13 -81°; C10-C12-S13-H23 -59°,0.0
2,C1-O2-C3-O4 1°; O2-C3-C5-C6 180°; C8-C9-C10-O11 -5°; C9-C10-C12-S13 80°; C10-C12-S13-H23 59°,0.2
3,C1-O2-C3-O4 0°; O2-C3-C5-C6 1°; C8-C9-C10-O11 -1°; C9-C10-C12-S13 -177°; C10-C12-S13-H23 -5°,0.7
4,C1-O2-C3-O4 0°; O2-C3-C5-C6 -179°; C8-C9-C10-O11 1°; C9-C10-C12-S13 178°; C10-C12-S13-H23 2°,1.2
5,C1-O2-C3-O4 0°; O2-C3-C5-C6 -179°; C8-C9-C10-O11 177°; C9-C10-C12-S13 80°; C10-C12-S13-H23 56°,1.7

**CC(=O)Cc1ccc(F)o1**

conformer,shape,ΔE (kJ/mol)
1,C1-C2-C4-C5 36°; C2-C4-C5-C6 -115°,0.0
2,C1-C2-C4-C5 40°; C2-C4-C5-C6 95°,0.5
3,C1-C2-C4-C5 66°; C2-C4-C5-C6 86°,1.4
4,C1-C2-C4-C5 170°; C2-C4-C5-C6 106°,2.9